Enthalpies of homolysis of CC(C)C1CN([N+](=O)[O-])CCO1 (calculated, gas phase, 298.15 K, ±0.02 eV):

bond	radicals formed	enthalpy of homolysis (eV)
C-H	[CH2]C(C)C1CN([N+](=O)[O-])CCO1 + hydrogen atom ([H])	4.415
C-H	C[C](C)C1CN([N+](=O)[O-])CCO1 + hydrogen atom ([H])	4.236
C-H	CC(C)C1CN([N+](=O)[O-])C[CH]O1 + hydrogen atom ([H])	4.229
C-H	CC(C)[C]1CN([N+](=O)[O-])CCO1 + hydrogen atom ([H])	4.187
C-H	CC(C)C1CN([N+](=O)[O-])[CH]CO1 + hydrogen atom ([H])	4.086
C-H	CC(C)C1[CH]N([N+](=O)[O-])CCO1 + hydrogen atom ([H])	4.080
C-C	methyl radical ([CH3]) + C[CH]C1CN([N+](=O)[O-])CCO1	3.864
C-C	isopropyl radical (C[CH]C) + O=[N+]([O-])N1C[CH]OCC1	3.807
N-N	CC(C)C1C[N]CCO1 + O=[N+][O-]	2.081